A relaxed molecule, computed positions (Å). Atoms in no particular order

{"atoms": ["H", "O", "H", "H", "C", "H", "O", "C", "C", "N", "C", "H", "H", "C", "H", "H", "C", "H"],
 "positions": [[2.688, -2.972, -0.107], [-2.022, 2.322, 1.122], [-0.342, 4.248, 0.27], [1.462, -4.085, 0.49], [-1.073, 2.26, 0.359], [-1.85, -0.331, 0.618], [1.452, -3.647, -1.542], [1.64, -3.252, -0.194], [-0.813, -0.103, 0.865], [-0.397, 1.099, 0.167], [0.79, -2.125, 0.196], [-1.391, 3.797, -1.066], [0.369, 1.047, -0.477], [-0.584, 3.449, -0.427], [0.512, -3.781, -1.681], [-0.78, 0.069, 1.942], [0.053, -1.222, 0.507], [0.288, 3.227, -1.039]]}

Bonds of each atom but hydrogen, with their lengths:
O2: C5 1.219
C5: O2 1.219, N10 1.357, C14 1.507
O7: C8 1.417, H15 0.960
C8: H1 1.088, H4 1.092, O7 1.417, C11 1.464
C9: H6 1.090, N10 1.451, H16 1.091, C17 1.460
N10: C5 1.357, C9 1.451, H13 1.002
C11: C8 1.464, C17 1.206
C14: H3 1.088, C5 1.507, H12 1.087, H18 1.088
C17: C9 1.460, C11 1.206

Double bond: O2=C5
Triple bond: C11#C17

SMILES: CC(=O)NCC#CCO

Atoms in the order of the SMILES: C14, C5, O2, N10, C9, C17, C11, C8, O7